Proton affinities (computed, isolated molecules, 298.15 K, ±2 kJ/mol)

COC(=O)N1CCC(N)CC1

ion formed	atom	proton affinity (kJ/mol)
COC(=O)N1CCC([NH3+])CC1	N	917.5
COC(=[OH+])N1CCC(N)CC1	O	896.8
C[OH+]C(=O)N1CCC(N)CC1	O	771.4

CC=Cc1cccc(C=O)c1

ion formed	atom	proton affinity (kJ/mol)
CC=Cc1cccc(C=[OH+])c1	O	847.8